Conformers, calculated (gas phase, atoms numbered as in the SMILES, hydrogens last, ±0.4 kJ/mol)

**N#C[C@H]1CCC[C@H]2CNC[C@H]2C1**

conformer	shape	ΔE (kJ/mol)
1	differs in other angles	0.00
2	differs in other angles	4.12
3	differs in other angles	4.90
4	differs in other angles	6.42
5	differs in other angles	11.78

**N#C[C@H]1CCC[C@H]2N[C@H](F)CC[C@@H]2[C@H]1C(=O)Nc1ccccn1**

conformer	shape	ΔE (kJ/mol)
1	C13-C14-C15-O16 -120°; C14-C15-N17-C18 179°; C15-N17-C18-C19 -8°; C6 on C7 equatorial; F10 on C9 axial; C14 on C13 equatorial	0.00
2	C13-C14-C15-O16 92°; C14-C15-N17-C18 170°; C15-N17-C18-C19 9°; C6 on C7 equatorial; F10 on C9 axial; C14 on C13 equatorial	3.46
3	C13-C14-C15-O16 -103°; C14-C15-N17-C18 -178°; C15-N17-C18-C19 -6°; C6 on C7 equatorial; F10 on C9 axial; C14 on C13 equatorial	5.00
4	C13-C14-C15-O16 43°; C14-C15-N17-C18 -177°; C15-N17-C18-C19 -1°; C6 on C7 equatorial; F10 on C9 axial; C14 on C13 equatorial	5.74
5	C13-C14-C15-O16 39°; C14-C15-N17-C18 -169°; C15-N17-C18-C19 125°; C6 on C7 equatorial; F10 on C9 axial; C14 on C13 equatorial	8.89

**N#C[C@H]1CCC[C@H]2N[C@H](F)CC[C@@H]2[C@@H]1C(=O)Nc1ccccn1**

conformer	shape	ΔE (kJ/mol)
1	C13-C14-C15-O16 -78°; C14-C15-N17-C18 -176°; C15-N17-C18-C19 -3°; C6 on C7 equatorial; F10 on C9 axial; C14 on C13 equatorial	0.00
2	C13-C14-C15-O16 102°; C14-C15-N17-C18 177°; C15-N17-C18-C19 7°; C6 on C7 equatorial; F10 on C9 axial; C14 on C13 equatorial	17.39
3	C13-C14-C15-O16 -68°; C14-C15-N17-C18 5°; C15-N17-C18-C19 154°; C6 on C7 equatorial; F10 on C9 axial; C14 on C13 equatorial	19.46
4	C13-C14-C15-O16 -77°; C14-C15-N17-C18 -177°; C15-N17-C18-C19 -3°; C6 on C7 equatorial; F10 on C9 axial; C14 on C13 equatorial	22.96
5	C13-C14-C15-O16 -88°; C14-C15-N17-C18 17°; C15-N17-C18-C19 -157°; C6 on C7 equatorial; F10 on C9 axial; C14 on C13 equatorial	23.21